# Bond lengths and angles (calculated, isolated molecules, atoms numbered as in the SMILES, hydrogens last)

## N[C@H]1CN(c2ccccc2)CCO1

bond,length (Å)
N1-C2,1.426
C2-C3,1.516
C3-N4,1.460
N4-C5,1.411
C5:C6,1.402
C6:C7,1.385
C7:C8,1.393
C8:C9,1.386
C9:C10,1.394
N4-C11,1.451
C11-C12,1.514
C12-O13,1.416
O13-C2,1.428
C10:C5,1.397

angle,value (degrees)
N1-C2-C3,109.8
N1-C2-O13,110.4
C3-C2-O13,110.0
C2-C3-N4,110.5
C3-N4-C5,115.0
C3-N4-C11,110.7
C5-N4-C11,116.8
N4-C5-C6,119.2
N4-C5-C10,122.5
C6-C5-C10,118.3
C5-C6-C7,120.8
C6-C7-C8,120.7
C7-C8-C9,118.9
C8-C9-C10,120.8

## CS(=O)(=O)CBC(F)F

bond,length (Å)
C1-S2,1.766
S2=O3,1.435
S2=O4,1.433
S2-C5,1.766
C5-B6,1.562
B6-C7,1.593
C7-F8,1.367
C7-F9,1.377

angle,value (degrees)
C1-S2-O3,108.0
C1-S2-O4,108.0
C1-S2-C5,104.5
O3-S2-O4,120.2
O3-S2-C5,107.0
O4-S2-C5,108.1
S2-C5-B6,111.4
C5-B6-C7,117.8
B6-C7-F8,112.9
B6-C7-F9,104.6
F8-C7-F9,106.9

## N#CC(N)(C#N)Cc1ccc(C(F)(F)F)cc1

bond,length (Å)
N1#C2,1.156
C2-C3,1.486
C3-N4,1.453
C3-C5,1.476
C5#N6,1.155
C3-C7,1.550
C7-C8,1.503
C8:C9,1.395
C9:C10,1.388
C10:C11,1.390
C11-C12,1.501
C12-F13,1.336
C12-F14,1.337
C12-F15,1.341
C11:C16,1.390
C16:C17,1.389
C17:C8,1.396

angle,value (degrees)
N1-C2-C3,177.0
C2-C3-N4,113.1
C2-C3-C5,108.0
C2-C3-C7,109.3
N4-C3-C5,108.4
N4-C3-C7,109.8
C5-C3-C7,108.1
C3-C5-N6,178.8
C3-C7-C8,112.3
C7-C8-C9,120.7
C7-C8-C17,120.2
C9-C8-C17,119.1
C8-C9-C10,120.6
C9-C10-C11,119.7

## Oc1ccc([C@H]2CO2)[nH]1

bond,length (Å)
O1-C2,1.356
C2:C3,1.370
C3:C4,1.431
C4:C5,1.369
C5-C6,1.466
C6-C7,1.466
C7-O8,1.433
C5:N9,1.380
N9:C2,1.359
O8-C6,1.437

angle,value (degrees)
O1-C2-C3,133.3
O1-C2-N9,117.3
C3-C2-N9,109.5
C2-C3-C4,106.1
C3-C4-C5,107.8
C4-C5-C6,131.7
C4-C5-N9,107.7
C6-C5-N9,120.5
C5-C6-C7,122.3
C5-C6-O8,115.6
C7-C6-O8,59.1
C6-C7-O8,59.4
C7-O8-C6,61.4
C5-N9-C2,108.9

## C=Cc1nnnn1COC(N)=O

bond,length (Å)
C1=C2,1.335
C2-C3,1.456
C3:N4,1.319
N4:N5,1.356
N5:N6,1.286
N6:N7,1.352
N7-C8,1.438
C8-O9,1.413
O9-C10,1.362
C10-N11,1.348
C10=O12,1.207
N7:C3,1.353

angle,value (degrees)
C1-C2-C3,121.1
C2-C3-N4,126.4
C2-C3-N7,125.8
N4-C3-N7,107.8
C3-N4-N5,106.3
N4-N5-N6,111.2
N5-N6-N7,106.4
N6-N7-C8,119.3
N6-N7-C3,108.3
C8-N7-C3,132.4
N7-C8-O9,111.4
C8-O9-C10,115.3
O9-C10-N11,109.8
O9-C10-O12,124.2